**Heats of reaction (calculated, gas phase, 298.15 K, from a machine-learned potential, ±0.6 kcal/mol)**

reaction: reaction enthalpy (kcal/mol) | ΔG (kcal/mol)
NNC1(Cl)CCCSC1 + Cl → NNC1CCCSC1 + ClCl: 36.0 | 35.1
NNC1CCCS(=O)C1 + O → NNC1CCCSC1 + OO: 52.0 | 50.6
NNC1CSCC(Cl)C1 + Cl → NNC1CCCSC1 + ClCl: 31.1 | 30.6
CN(C)c1ncc(Cl)o1 + Cl → CN(C)c1ncco1 + ClCl: 25.5 | 25.1
CN(C)c1nc(Cl)co1 + Cl → CN(C)c1ncco1 + ClCl: 27.2 | 26.9
CN(C)c1ncc([N+](=O)[O-])o1 + O → CN(C)c1ncco1 + O[N+](=O)[O-]: 26.0 | 25.0
CN(C)c1nc([N+](=O)[O-])co1 + O → CN(C)c1ncco1 + O[N+](=O)[O-]: 26.6 | 25.5
CN(CCl)CN=C=S + Cl → CN(C)CN=C=S + ClCl: 31.2 | 30.5
CN(C)C(Cl)N=C=S + Cl → CN(C)CN=C=S + ClCl: 31.1 | 30.4
C#C + CC(C)=C=O → C#CC(C)=C=O + C: -7.9 | -8.3
C#CC + CC=C=O → C#CC(C)=C=O + C: -3.5 | -2.4
C#CC(=C=O)CCl + Cl → C#CC(C)=C=O + ClCl: 26.5 | 26.1
C=CC(C)=C=O → C#CC(C)=C=O + [H][H]: 43.6 | 34.2
BrCC(Br)c1ccoc1 → C=Cc1ccoc1 + BrBr: 25.7 | 14.8
C=Cc1ccoc1Cl + Cl → C=Cc1ccoc1 + ClCl: 27.2 | 26.8
C=Cc1ccoc1[N+](=O)[O-] + O → C=Cc1ccoc1 + O[N+](=O)[O-]: 25.4 | 24.2
ClCCc1ccoc1 → C=Cc1ccoc1 + Cl: 12.0 | 1.9
COCCC(Br)C(=O)CN → COCC=CC(=O)CN + Br: 14.6 | 2.6
CCN + COCC=CC=O → COCC=CC(=O)CN + C: -9.0 | -7.6
COCC=CC(O)(CN)OC → COCC=CC(=O)CN + CO: 6.1 | -7.8
CC=CC(=O)CN + COC → COCC=CC(=O)CN + C: -4.4 | -2.9
N + Nc1csc(C(=O)O)n1 → NC(=O)c1nc(N)cs1 + O: -4.5 | -5.0
Cc1nc(N)cs1 + NC=O → NC(=O)c1nc(N)cs1 + C: -9.4 | -6.4
NC(=O)c1nc(N)c([N+](=O)[O-])s1 + O → NC(=O)c1nc(N)cs1 + O[N+](=O)[O-]: 30.1 | 28.5
NC(=O)c1nc(N)c(Cl)s1 + Cl → NC(=O)c1nc(N)cs1 + ClCl: 25.6 | 25.2
CC(=O)F + CS(C)=O → CS(=O)CC(=O)F + C: 2.3 | 4.5
CS(=O)C(Cl)C(=O)F + Cl → CS(=O)CC(=O)F + ClCl: 22.7 | 22.0
O=C(F)CS(=O)CCl + Cl → CS(=O)CC(=O)F + ClCl: 24.4 | 23.7
CCS(C)=O + O=CF → CS(=O)CC(=O)F + C: -5.4 | -3.5